# Geometry and vibrations (calculated, isolated molecules, Å, at the energy minimum)

## CCN1CCCC[C@@]1(Cl)C(F)(F)F, C8H13ClF3N

Vibrational wavenumbers, cm⁻¹: 58, 74, 97, 134, 166, 183, 227, 245, 282, 292, 318, 338, 342, 386, 438, 464, 510, 526, 552, 586, 600, 714, 759, 791, 845, 864, 900, 948, 974, 987, 1045, 1088, 1099, 1115, 1137, 1143, 1197, 1198, 1206, 1216, 1252, 1283, 1309, 1318, 1342, 1373, 1380, 1395, 1402, 1408, 1421, 1444, 1484, 1493, 1499, 1500, 1506, 1514, 1534, 2972, 3041, 3044, 3049, 3054, 3055, 3088, 3094, 3103, 3114, 3133, 3139, 3144
Zero-point energy: 5.761 eV
Entropy at 298.15 K (vibrations below 60 cm^-1 counted as 60): 464.7 J/(mol K)
Rotational constants (GHz): 0.846, 0.695, 0.564

26
CCN1CCCC[C@@]1(Cl)C(F)(F)F C8H13ClF3N
C -0.990 -0.050 -0.095
N 0.337 0.389 0.058
C 1.107 2.088 1.693
H 1.280 2.175 -0.446
H -2.136 -1.799 -0.536
F -2.034 1.604 1.339
F -1.321 -0.213 2.235
C 0.565 1.826 0.299
H 1.097 0.346 -1.908
C -1.868 0.300 1.128
H -0.474 -1.664 -2.362
H -0.350 2.385 0.123
H -0.242 -3.152 -1.454
C 1.248 -1.629 -1.072
H 0.390 1.788 2.453
H 2.027 1.528 1.856
H -0.841 -2.034 0.639
C -0.168 -2.067 -1.395
H 2.277 0.199 -0.602
F -3.083 -0.233 1.003
H 1.944 -1.932 -1.855
Cl -1.853 0.769 -1.540
C -1.100 -1.561 -0.311
H 1.576 -2.090 -0.138
C 1.290 -0.123 -0.933
H 1.322 3.148 1.821

## CCN1CCCN1, C5H12N2

Vibrational wavenumbers, cm⁻¹: 106, 149, 174, 209, 287, 420, 458, 599, 689, 774, 816, 875, 917, 927, 959, 1001, 1031, 1055, 1094, 1126, 1160, 1184, 1207, 1252, 1266, 1286, 1310, 1333, 1340, 1367, 1399, 1424, 1474, 1493, 1494, 1499, 1507, 1519, 1522, 2909, 2927, 3050, 3073, 3074, 3081, 3103, 3118, 3126, 3137, 3143, 3275
Zero-point energy: 4.756 eV
Entropy at 298.15 K (vibrations below 60 cm^-1 counted as 60): 348.3 J/(mol K)
Rotational constants (GHz): 5.860, 1.850, 1.533

19
CCN1CCCN1 C5H12N2
H 1.401 -1.094 2.247
N 0.123 1.080 0.307
C -2.284 0.362 -1.251
H 2.696 -0.424 1.256
H 0.310 0.953 2.376
H 1.672 1.729 1.559
N -0.293 -0.270 0.044
H -1.078 -1.408 -1.473
C -0.945 -0.349 -1.248
H -2.947 -0.087 -0.514
H 0.751 1.349 -0.461
H -2.158 1.412 -1.001
H 0.716 -2.113 0.192
H 1.562 -0.876 -0.769
H -0.286 0.066 -2.030
C 0.940 -1.050 0.125
C 0.955 0.913 1.502
H -2.751 0.288 -2.233
C 1.616 -0.482 1.373

## CCN1CCCNC1, C6H14N2

Vibrational wavenumbers, cm⁻¹: 80, 137, 240, 249, 268, 341, 401, 434, 470, 478, 580, 773, 797, 818, 893, 918, 962, 968, 1012, 1074, 1089, 1104, 1123, 1172, 1180, 1187, 1210, 1218, 1279, 1315, 1323, 1342, 1359, 1384, 1402, 1407, 1421, 1450, 1477, 1486, 1498, 1501, 1504, 1509, 1516, 1525, 2808, 2892, 2920, 2935, 3048, 3053, 3060, 3084, 3090, 3101, 3109, 3124, 3132, 3539
Zero-point energy: 5.565 eV
Entropy at 298.15 K (vibrations below 60 cm^-1 counted as 60): 364.9 J/(mol K)
Rotational constants (GHz): 4.194, 1.401, 1.135

22
CCN1CCCNC1 C6H14N2
H 0.740 2.640 -1.401
H -0.161 -2.830 1.076
C 1.032 0.915 -0.391
H -1.621 2.745 -1.229
C 1.251 -1.274 0.509
H -2.007 0.323 -1.341
H 0.575 -3.038 -0.516
H 1.381 -0.925 1.548
C 0.758 -2.710 0.505
H 1.999 0.762 -0.868
N 0.384 -0.374 -0.238
H 1.509 -3.360 0.952
H 2.235 -1.236 0.038
H 1.208 1.364 0.613
H -0.915 2.578 0.388
H -2.713 0.935 0.163
C -1.048 2.080 -0.586
H -1.396 -1.158 0.514
H -0.757 0.206 1.443
C -1.778 0.766 -0.372
N 0.228 1.786 -1.226
C -0.904 -0.192 0.421

## CCN1CCN(C)[C@@H]1P(C)C, C8H19N2P

Vibrational wavenumbers, cm⁻¹: 50, 76, 83, 144, 159, 175, 194, 204, 224, 241, 251, 265, 282, 315, 350, 399, 436, 487, 591, 623, 689, 730, 750, 806, 827, 837, 887, 899, 916, 944, 969, 980, 990, 1052, 1073, 1098, 1132, 1157, 1158, 1181, 1225, 1245, 1266, 1278, 1300, 1305, 1317, 1325, 1344, 1370, 1378, 1402, 1425, 1456, 1460, 1473, 1478, 1488, 1499, 1501, 1503, 1506, 1509, 1515, 1522, 2891, 2919, 2925, 2956, 3024, 3029, 3044, 3052, 3074, 3079, 3100, 3112, 3115, 3120, 3120, 3122, 3125, 3127, 3133
Zero-point energy: 7.302 eV
Entropy at 298.15 K (vibrations below 60 cm^-1 counted as 60): 476.9 J/(mol K)
Rotational constants (GHz): 1.181, 0.792, 0.600

30
CCN1CCN(C)[C@@H]1P(C)C C8H19N2P
H -1.443 -2.774 -0.597
P 0.291 -1.851 0.866
C 2.545 2.078 1.274
H -0.665 -4.025 0.395
H -1.339 -2.288 2.595
H -1.995 1.241 0.557
H 3.633 2.137 1.269
C -1.466 1.256 -0.397
C -1.249 -0.277 -2.266
H -2.090 1.752 -1.137
H 0.848 -0.631 -1.168
N 0.632 0.800 0.394
H -0.892 -0.579 2.548
C 0.185 -0.408 -0.313
H 2.210 1.910 2.296
H -0.600 0.418 -2.817
H 0.329 2.183 -1.193
N -1.164 -0.119 -0.821
H 0.174 -3.395 -1.018
C 2.077 0.949 0.376
H -2.022 -1.231 1.333
H -2.279 -0.119 -2.583
H -0.119 2.773 0.427
C -1.138 -1.444 1.936
C -0.492 -3.128 -0.197
H -0.966 -1.292 -2.538
H 2.508 0.007 0.717
H 2.159 3.040 0.940
H 2.430 1.117 -0.656
C -0.103 1.897 -0.219

## CCN1CN[C@@H](B(O)O)[C@]2(C#Cc3cc(Br)nnn3)SC[C@@H](Br)[C@@H]12, C13H16BBr2N5O2S

Vibrational wavenumbers, cm⁻¹: 2, 14, 20, 35, 55, 57, 75, 90, 97, 102, 121, 126, 157, 165, 189, 213, 241, 246, 265, 273, 282, 291, 321, 339, 367, 383, 424, 439, 455, 470, 492, 499, 518, 521, 529, 570, 580, 592, 612, 630, 693, 706, 718, 758, 780, 787, 795, 841, 848, 872, 889, 906, 925, 936, 945, 974, 1001, 1016, 1021, 1027, 1041, 1069, 1080, 1098, 1104, 1109, 1132, 1142, 1161, 1177, 1204, 1216, 1227, 1238, 1254, 1265, 1287, 1306, 1324, 1332, 1345, 1363, 1372, 1378, 1387, 1398, 1414, 1424, 1467, 1487, 1498, 1499, 1506, 1512, 1514, 1518, 1581, 2294, 2871, 2962, 2998, 3040, 3052, 3077, 3094, 3098, 3114, 3125, 3127, 3148, 3228, 3484, 3799, 3862
Zero-point energy: 8.127 eV
Entropy at 298.15 K (vibrations below 60 cm^-1 counted as 60): 692.1 J/(mol K)
Rotational constants (GHz): 0.215, 0.090, 0.077

40
CCN1CN[C@@H](B(O)O)[C@]2(C#Cc3cc(Br)nnn3)SC[C@@H](Br)[C@@H]12 C13H16BBr2N5O2S
C -2.306 -0.220 0.774
H -3.175 0.164 -2.689
H -1.725 -1.649 4.504
H -0.720 -2.251 0.783
H 2.916 -2.345 0.312
O -0.500 -0.969 -3.828
H -2.833 -1.177 0.894
C 1.037 1.453 -1.207
B -1.461 -0.630 -2.932
N -2.235 0.044 -0.645
C 0.629 0.350 -0.930
H 1.709 -3.590 0.668
H -1.830 -1.917 -1.195
C -1.105 -0.378 2.883
C 1.163 -1.625 1.388
C 3.360 4.268 -1.480
H 3.653 2.177 -0.987
H -2.765 -1.784 3.093
O -2.581 -0.046 -3.416
C 1.853 -2.551 0.380
H -1.693 0.478 3.219
C -1.393 -0.922 -1.358
C 2.966 2.962 -1.260
S 1.061 -2.321 -1.258
C 1.608 2.740 -1.415
Br 5.166 4.751 -1.308
N -0.991 -0.257 1.429
H -1.860 0.977 -0.788
C 0.003 -0.947 -0.697
H -2.892 0.561 1.257
Br 2.284 -0.078 1.801
N 0.762 3.739 -1.752
C -0.193 -1.276 0.797
C -1.731 -1.666 3.415
N 2.522 5.237 -1.811
H -0.109 -0.248 3.304
H 0.302 -1.332 -3.451
H 1.058 -2.119 2.349
N 1.226 4.948 -1.941
H -1.178 -2.551 3.098

## CCN1CN[C@@H]2C[C@H](NC(=O)c3cccnc3C(=O)OC)[C@@H]21, C15H20N4O3

Vibrational wavenumbers, cm⁻¹: 16, 36, 48, 61, 64, 79, 93, 111, 131, 141, 162, 168, 191, 210, 231, 242, 256, 268, 336, 341, 353, 369, 384, 403, 416, 461, 530, 550, 595, 605, 648, 656, 681, 728, 734, 778, 782, 808, 819, 826, 833, 850, 868, 889, 895, 919, 944, 963, 969, 970, 1003, 1009, 1035, 1043, 1073, 1085, 1090, 1110, 1133, 1137, 1152, 1167, 1176, 1179, 1184, 1206, 1214, 1219, 1234, 1250, 1252, 1265, 1279, 1289, 1298, 1314, 1321, 1336, 1341, 1358, 1376, 1394, 1405, 1423, 1462, 1477, 1482, 1491, 1497, 1499, 1502, 1505, 1512, 1516, 1527, 1535, 1613, 1632, 1728, 1764, 2942, 2953, 3044, 3065, 3068, 3074, 3077, 3082, 3093, 3107, 3123, 3124, 3149, 3151, 3181, 3187, 3192, 3211, 3489, 3514
Zero-point energy: 9.506 eV
Entropy at 298.15 K (vibrations below 60 cm^-1 counted as 60): 619.9 J/(mol K)
Rotational constants (GHz): 0.401, 0.209, 0.180

42
CCN1CN[C@@H]2C[C@H](NC(=O)c3cccnc3C(=O)OC)[C@@H]21 C15H20N4O3
C -1.735 -0.050 -0.961
H 0.487 4.727 -0.422
H 0.450 0.584 -2.564
H 3.002 -0.956 -2.477
C -2.127 1.883 0.630
N -0.767 -0.955 -0.722
H 3.616 -1.088 0.363
C -3.876 0.436 2.113
H -0.871 5.739 -0.994
H -3.459 -1.210 0.787
H 2.799 -2.027 2.733
C -3.251 -0.180 1.039
N -2.729 2.491 1.652
H 0.844 -0.730 -3.688
C 2.113 -0.750 -1.883
H 1.078 -2.407 2.817
C 1.432 -1.955 -1.187
H -4.056 2.284 3.203
C 2.599 -0.667 0.364
H -0.308 4.345 -1.961
C -0.458 4.739 -0.959
H 2.985 -3.336 0.608
N 2.416 0.175 -0.790
H 1.627 0.794 -0.639
H 1.731 -2.948 -1.524
C 2.044 -2.762 2.459
O -1.432 3.950 -0.261
N 1.612 -1.770 0.248
H -4.579 -0.100 2.733
C 0.810 -0.438 -2.640
H 1.276 -3.758 0.721
C -3.586 1.770 2.376
C 2.003 -2.981 0.958
C -1.100 2.676 -0.119
H -0.485 -2.233 -2.349
C 0.058 -1.484 -1.777
H -0.340 -1.010 0.196
C -2.354 0.553 0.270
O -0.072 2.189 -0.535
H 2.456 -0.103 1.283
H 2.284 -3.692 2.972
O -2.135 0.254 -2.074